Computed positions (Å), relaxed molecules. Atoms in the order of the SMILES, hydrogens last

{"atoms": ["C", "C", "C", "F", "C", "O", "C", "C", "C", "N", "H", "H", "H", "H", "H", "H", "H", "H"],
 "positions": [[0.54, -1.694, 0.385], [0.244, -0.863, -0.611], [1.161, -0.658, -1.771], [0.457, -0.865, -2.959], [-1.015, -0.045, -0.666], [-1.771, -0.086, 0.544], [-1.409, 0.678, 1.574], [-0.377, 1.526, 1.745], [0.671, 1.83, 0.834], [1.545, 2.115, 0.128], [-0.109, -1.807, 1.241], [1.453, -2.272, 0.365], [1.541, 0.363, -1.793], [1.991, -1.362, -1.744], [-0.791, 0.989, -0.932], [-1.683, -0.446, -1.425], [-2.11, 0.561, 2.388], [-0.335, 2.036, 2.695]]}

Bonds of each atom but hydrogen, with their lengths:
C1: C2 1.330, H11 1.080, H12 1.081
C2: C1 1.330, C3 1.493, C5 1.502
C3: C2 1.493, F4 1.396, H13 1.090, H14 1.089
F4: C3 1.396
C5: C2 1.502, O6 1.427, H15 1.091, H16 1.088
O6: C5 1.427, C7 1.333
C7: O6 1.333, C8 1.347, H17 1.081
C8: C7 1.347, C9 1.421, H18 1.079
C9: C8 1.421, N10 1.159
N10: C9 1.159

Double bonds: C1=C2, C7=C8
Triple bond: C9#N10

SMILES: C=C(CF)CO/C=C\C#N

{"atoms": ["O", "C", "C", "C", "C", "C", "C", "C", "O", "N", "H", "H", "H", "H", "H", "H", "H", "H", "H"],
 "positions": [[2.452, -1.227, -2.274], [1.845, -0.197, -2.514], [0.929, 0.427, -1.591], [0.151, 1.567, -1.719], [-0.583, 1.704, -0.523], [-0.232, 0.647, 0.304], [-0.694, 0.307, 1.682], [-1.164, -1.129, 1.818], [-0.026, -1.97, 1.646], [0.684, -0.107, -0.355], [1.965, 0.324, -3.478], [0.124, 2.212, -2.58], [-1.287, 2.479, -0.275], [-1.51, 0.978, 1.946], [0.11, 0.469, 2.403], [-1.923, -1.349, 1.063], [-1.6, -1.281, 2.809], [-0.312, -2.883, 1.65], [1.071, -0.971, -0.011]]}

Bonds of each atom but hydrogen, with their lengths:
O1: C2 1.219
C2: O1 1.219, C3 1.442, H11 1.102
C3: C2 1.442, C4 1.386, N10 1.369
C4: C3 1.386, C5 1.410, H12 1.076
C5: C4 1.410, C6 1.387, H13 1.076
C6: C5 1.387, C7 1.493, N10 1.357
C7: C6 1.493, C8 1.517, H14 1.089, H15 1.092
C8: C7 1.517, O9 1.425, H16 1.093, H17 1.093
O9: C8 1.425, H18 0.957
N10: C3 1.369, C6 1.357, H19 1.007

Double bond: O1=C2
Aromatic bonds: C3:C4, C3:N10, C4:C5, C5:C6, C6:N10

SMILES: O=Cc1ccc(CCO)[nH]1